Conformers, computed (gas phase, atoms numbered as in the SMILES, hydrogens last, machine-learned potential, ±0.4 kJ/mol):

**COCNC(=O)[C@H](N)C(F)F**

{"conformer": "1", "shape": "C1-O2-C3-N4 70°; O2-C3-N4-C5 -102°; C3-N4-C5-O6 -3°; N4-C5-C7-N8 -14°; C5-C7-N8-H19 -83°; hydrogen bond N4-H···N8 2.16 Å", "relative_energy_kj_per_mol": 0.0}
{"conformer": "2", "shape": "C1-O2-C3-N4 -68°; O2-C3-N4-C5 -89°; C3-N4-C5-O6 -3°; N4-C5-C7-N8 -15°; C5-C7-N8-H19 159°; hydrogen bond N4-H···N8 2.16 Å", "relative_energy_kj_per_mol": 8.6}
{"conformer": "3", "shape": "C1-O2-C3-N4 70°; O2-C3-N4-C5 -104°; C3-N4-C5-O6 2°; N4-C5-C7-N8 -177°; C5-C7-N8-H19 75°", "relative_energy_kj_per_mol": 14.7}
{"conformer": "4", "shape": "C1-O2-C3-N4 -70°; O2-C3-N4-C5 102°; C3-N4-C5-O6 3°; N4-C5-C7-N8 -33°; C5-C7-N8-H19 -67°", "relative_energy_kj_per_mol": 16.0}
{"conformer": "5", "shape": "C1-O2-C3-N4 -66°; O2-C3-N4-C5 -78°; C3-N4-C5-O6 -175°; N4-C5-C7-N8 -84°; C5-C7-N8-H19 -58°", "relative_energy_kj_per_mol": 24.4}

**CC/C=N/OC(=O)CCC#N**

{"conformer": "1", "shape": "C1-C2-C3-N4 -1°; C3-N4-O5-C6 180°; N4-O5-C6-O7 0°; O5-C6-C8-C9 -179°; C6-C8-C9-C10 180°", "relative_energy_kj_per_mol": 0.0}
{"conformer": "2", "shape": "C1-C2-C3-N4 -119°; C3-N4-O5-C6 -178°; N4-O5-C6-O7 1°; O5-C6-C8-C9 -180°; C6-C8-C9-C10 -180°", "relative_energy_kj_per_mol": 0.6}
{"conformer": "3", "shape": "C1-C2-C3-N4 0°; C3-N4-O5-C6 178°; N4-O5-C6-O7 177°; O5-C6-C8-C9 -173°; C6-C8-C9-C10 73°", "relative_energy_kj_per_mol": 3.2}
{"conformer": "4", "shape": "C1-C2-C3-N4 0°; C3-N4-O5-C6 169°; N4-O5-C6-O7 -4°; O5-C6-C8-C9 158°; C6-C8-C9-C10 -70°", "relative_energy_kj_per_mol": 3.3}

**NC[C@](O)(OC(=O)[C@H]1CC[C@H](C(=O)O)S1)B(O)O**

{"conformer": "1", "shape": "H19-N1-C2-C3 170°; N1-C2-C3-O4 174°; C2-C3-O4-H23 143°; C2-C3-O5-C6 -143°; C3-O5-C6-O7 2°; hydrogen bond O4-H···O18 2.12 Å; hydrogen bond O17-H···N1 1.95 Å", "relative_energy_kj_per_mol": 0.0}
{"conformer": "2", "shape": "H19-N1-C2-C3 73°; N1-C2-C3-O4 -64°; C2-C3-O4-H23 179°; C2-C3-O5-C6 -177°; C3-O5-C6-O7 -5°; hydrogen bond O4-H···O7 2.15 Å", "relative_energy_kj_per_mol": 22.7}
{"conformer": "3", "shape": "H19-N1-C2-C3 -176°; N1-C2-C3-O4 -70°; C2-C3-O4-H23 152°; C2-C3-O5-C6 -167°; C3-O5-C6-O7 4°", "relative_energy_kj_per_mol": 27.3}

**NC[C@](O)(OC(=O)[C@H]1CC[C@@H](C(=O)O)S1)B(O)O**

{"conformer": "1", "shape": "H19-N1-C2-C3 -69°; N1-C2-C3-O4 175°; C2-C3-O4-H23 144°; C2-C3-O5-C6 -135°; C3-O5-C6-O7 -3°; hydrogen bond O4-H···O18 2.12 Å; hydrogen bond O17-H···N1 1.93 Å", "relative_energy_kj_per_mol": 0.0}
{"conformer": "2", "shape": "H19-N1-C2-C3 -157°; N1-C2-C3-O4 46°; C2-C3-O4-H23 -32°; C2-C3-O5-C6 -70°; C3-O5-C6-O7 10°; hydrogen bond O4-H···N1 2.02 Å; hydrogen bond O17-H···O4 2.09 Å; hydrogen bond O18-H···O7 1.88 Å", "relative_energy_kj_per_mol": 17.5}
{"conformer": "3", "shape": "H19-N1-C2-C3 73°; N1-C2-C3-O4 60°; C2-C3-O4-H23 -169°; C2-C3-O5-C6 -59°; C3-O5-C6-O7 -5°; hydrogen bond O14-H···O7 1.90 Å; hydrogen bond O17-H···O4 2.27 Å; hydrogen bond O18-H···O7 1.88 Å", "relative_energy_kj_per_mol": 42.2}

**NC[C@](O)(OC(=O)[C@@H]1CC[C@H](C(=O)O)S1)B(O)O**

{"conformer": "1", "shape": "H19-N1-C2-C3 -58°; N1-C2-C3-O4 -176°; C2-C3-O4-H23 167°; C2-C3-O5-C6 -178°; C3-O5-C6-O7 0°; hydrogen bond O4-H···O7 2.28 Å", "relative_energy_kj_per_mol": 0.0}
{"conformer": "2", "shape": "H19-N1-C2-C3 66°; N1-C2-C3-O4 -56°; C2-C3-O4-H23 -56°; C2-C3-O5-C6 -92°; C3-O5-C6-O7 2°", "relative_energy_kj_per_mol": 27.3}

**OB(O)c1cccnc1C(F)F**

{"conformer": "1", "shape": "H13-O1-B2-O3 -1°; O1-B2-O3-H14 -179°; O1-B2-C4-C5 24°; N8-C9-C10-F11 -125°", "relative_energy_kj_per_mol": 0.0}
{"conformer": "2", "shape": "H13-O1-B2-O3 2°; O1-B2-O3-H14 -172°; O1-B2-C4-C5 26°; N8-C9-C10-F11 109°", "relative_energy_kj_per_mol": 13.5}
{"conformer": "3", "shape": "H13-O1-B2-O3 -176°; O1-B2-O3-H14 177°; O1-B2-C4-C5 42°; N8-C9-C10-F11 -131°", "relative_energy_kj_per_mol": 15.1}